Isomers of C6H11NOS (computed, isolated molecules, 298.15 K, machine-learned potential, ±0.008 eV)

| isomer | enthalpy above the lowest of these (eV) |
| --- | --- |
| C1N[C@@H]2SCC[C@H]2CO1 | 0.086 |
| C1N[C@@H]2SCC[C@@H]2CO1 | 0.000 |